## Computed bond dissociation enthalpies of C#CCNC(=O)C(C[N+](=O)[O-])C(C)C (gas phase, 298.15 K, machine-learned potential, ±0.03 eV)

| bond | radicals formed | bond dissociation enthalpy (eV) |
| --- | --- | --- |
| C-N | C#CCNC(=O)C([CH2])C(C)C + O=[N+][O-] | 2.701 |
| C-H | C#C[CH]NC(=O)C(C[N+](=O)[O-])C(C)C + [H] | 3.587 |
| C-N | C#C[CH2] + CC(C)C(C[N+](=O)[O-])C([NH])=O | 3.629 |
| C-C | C#CCNC(=O)[CH]C[N+](=O)[O-] + C[CH]C | 3.642 |
| C-C | C#CCNC(=O)[CH]C(C)C + [CH2][N+](=O)[O-] | 3.666 |
| C-C | C#CCN[C]=O + CC(C)[CH]C[N+](=O)[O-] | 3.787 |
| C-C | C#CCNC(=O)C([CH]C)C[N+](=O)[O-] + [CH3] | 3.811 |
| C-H | C#CCNC(=O)[C](C[N+](=O)[O-])C(C)C + [H] | 4.089 |
| C-H | C#CCNC(=O)C(C[N+](=O)[O-])[C](C)C + [H] | 4.170 |
| C-H | C#CCNC(=O)C([CH][N+](=O)[O-])C(C)C + [H] | 4.231 |
| C-N | C#CC[NH] + CC(C)C([C]=O)C[N+](=O)[O-] | 4.262 |
| C-H | C#CCNC(=O)C(C[N+](=O)[O-])C([CH2])C + [H] | 4.437 |
| N-H | C#CC[N]C(=O)C(C[N+](=O)[O-])C(C)C + [H] | 4.688 |
| C-C | [C]#C + [CH2]NC(=O)C(C[N+](=O)[O-])C(C)C | 5.049 |
| C-H | [C]#CCNC(=O)C(C[N+](=O)[O-])C(C)C + [H] | 5.800 |